Distorted molecules: calculated positions (Å) and forces (eV/Å, ±0.009); atoms in the order of the SMILES, hydrogens last

## CC(=O)CC1C=CC=C1

Energy above the relaxed shape: 3.644 eV

19
positions, forces
C 2.852 -0.986 0.794 -6.166 1.007 9.224
C 1.874 -0.550 -0.147 -2.970 3.883 0.042
O 2.004 -0.635 -1.348 -0.184 -0.448 0.301
C 0.635 0.359 0.485 -1.352 -4.751 -0.539
C -0.426 0.685 -0.667 -3.363 -3.641 8.322
C -1.495 1.491 0.088 -2.437 -5.039 -3.724
C -2.719 0.771 -0.052 3.948 2.379 0.901
C -2.439 -0.499 -0.668 -0.716 -0.808 -1.168
C -1.110 -0.573 -1.041 -3.369 1.072 0.920
H 3.218 -0.172 1.617 -1.155 -1.955 -2.118
H 3.546 -1.353 0.312 7.339 -3.721 -4.272
H 2.281 -1.985 1.486 1.759 3.065 -1.909
H 0.910 1.259 0.915 1.267 1.650 0.798
H 0.103 -0.278 1.367 1.201 1.362 -2.058
H 0.136 1.048 -1.323 4.056 3.629 -5.890
H -1.399 2.408 0.483 0.491 3.042 1.316
H -3.562 1.279 0.332 -1.265 -0.469 0.241
H -3.270 -1.234 -0.937 1.543 0.888 0.576
H -0.818 -1.430 -1.540 1.374 -1.148 -0.961

## CC(C)(C)/C=C\C=C/C(=O)O

Energy above the relaxed shape: 0.426 eV

25
positions, forces
C -0.435 -3.014 0.618 -0.104 0.403 -2.451
C -0.568 -1.549 0.056 0.337 -0.425 0.940
C -1.914 -1.005 0.574 -0.176 -0.668 -0.861
C -0.523 -1.582 -1.488 -2.503 0.013 1.524
C 0.599 -0.734 0.634 -0.840 -2.034 -0.063
C 0.898 0.538 0.462 1.786 1.337 0.743
C 0.215 1.549 -0.300 -1.050 -3.984 0.403
C 0.533 2.789 -0.422 0.344 3.682 -1.157
C 1.707 3.451 0.138 0.322 1.638 0.266
O 2.568 2.994 0.841 0.113 -0.274 0.000
O 1.729 4.807 -0.194 -0.487 -1.337 -0.087
H 0.484 -3.501 0.255 -0.161 0.294 0.229
H -0.475 -3.064 1.676 -0.095 0.075 0.972
H -1.262 -3.583 0.166 0.150 -0.004 0.426
H -2.067 -0.001 0.201 -0.235 0.228 0.065
H -1.952 -1.002 1.655 0.056 0.070 0.237
H -2.742 -1.655 0.204 0.517 0.484 0.224
H -1.369 -2.204 -1.830 0.455 0.121 -0.041
H -0.647 -0.613 -1.923 -0.041 0.640 -0.181
H 0.376 -1.974 -1.791 2.022 -1.013 -0.880
H 1.258 -1.339 1.272 -0.140 0.441 -0.249
H 1.807 0.883 0.964 -0.355 -0.072 -0.137
H -0.655 1.175 -0.805 -0.373 0.274 -0.271
H -0.096 3.411 -1.055 0.223 0.060 0.216
H 2.517 5.154 0.228 0.234 0.051 0.135

## O=C(CC1CCC1)/N=C\C(F)(F)F

Energy above the relaxed shape: 0.448 eV

23
positions, forces
O -0.317 -0.068 2.207 -0.206 -0.443 0.879
C -0.685 0.676 1.351 0.841 0.690 -1.676
C 0.206 1.123 0.185 0.277 -0.051 1.646
C 1.453 0.264 0.054 -0.705 1.568 0.753
C 2.352 0.591 -1.113 0.999 -2.131 -0.835
C 2.613 -1.016 -1.241 -0.433 1.311 -0.302
C 1.299 -1.133 -0.426 -0.809 -1.302 -1.984
N -1.925 1.348 1.356 2.291 0.808 1.179
C -2.992 0.826 1.068 -2.925 -1.350 -0.678
C -3.209 -0.600 0.499 0.964 1.948 0.570
F -4.115 -0.542 -0.439 -1.145 -0.063 -0.833
F -3.561 -1.440 1.416 -0.985 -1.011 1.295
F -2.105 -1.052 -0.026 1.421 -0.486 -0.904
H 0.433 2.181 0.378 0.120 -0.191 -0.109
H -0.372 1.088 -0.698 -0.670 -0.018 -1.137
H 1.992 0.291 0.997 0.179 -0.025 0.061
H 3.225 1.192 -0.980 0.383 0.507 0.165
H 1.821 0.879 -2.003 -0.387 0.381 -0.220
H 2.694 -1.466 -2.261 -0.147 0.393 0.937
H 3.452 -1.292 -0.622 0.340 -0.131 0.008
H 0.437 -1.235 -1.144 0.660 0.184 0.696
H 1.230 -1.929 0.277 -0.103 -0.535 0.642
H -3.921 1.384 1.201 0.044 -0.056 -0.152

## O=C(O)C[C@H]1C[C@H]1/C=C\[SiH3]

Energy above the relaxed shape: 0.330 eV

22
positions, forces
O 2.142 -0.155 0.425 0.655 -1.684 -0.094
C 1.771 0.964 0.366 -0.609 1.973 0.144
O 2.456 1.957 -0.271 -0.546 -0.142 0.245
C 0.530 1.522 1.022 -0.625 -1.223 -0.211
C -0.388 0.429 1.571 2.590 0.593 -0.533
C -1.830 0.574 1.532 -2.236 1.295 -0.061
C -1.151 -0.353 0.565 -0.857 0.094 -1.618
C -1.150 -0.005 -0.936 -0.164 -0.004 3.659
C -0.572 -0.741 -1.844 0.808 -0.660 -2.055
Si 0.364 -2.333 -1.644 -0.194 -0.067 0.331
H 3.225 1.549 -0.667 0.396 -0.213 -0.158
H 0.835 2.162 1.806 0.440 0.818 0.852
H 0.012 2.130 0.304 -0.225 0.339 -0.381
H 0.098 -0.138 2.350 -0.257 -0.100 0.154
H -2.257 1.526 1.083 0.598 -1.269 0.711
H -2.431 0.149 2.348 0.310 0.255 -0.520
H -1.278 -1.390 0.762 0.070 -0.624 0.154
H -1.642 0.907 -1.149 -0.390 0.856 -0.489
H -0.617 -0.322 -2.858 -0.001 -0.325 0.166
H 0.247 -2.895 -0.286 0.003 0.080 0.008
H -0.166 -3.342 -2.568 -0.098 -0.063 -0.200
H 1.771 -2.126 -1.958 0.330 0.070 -0.103

## C#Cc1ccc(COC)cc1

Energy above the relaxed shape: 0.380 eV

21
positions, forces
C -0.700 3.995 2.418 0.006 -0.024 -0.011
C -0.573 2.910 1.903 -0.049 0.045 -0.011
C -0.422 1.626 1.291 -0.127 0.433 0.147
C 0.625 0.781 1.665 -0.972 2.144 0.451
C 0.687 -0.395 1.026 5.083 -4.008 1.776
C -0.125 -0.882 0.077 -1.869 0.087 -1.494
C 0.017 -2.234 -0.577 0.131 -0.021 0.097
O -0.120 -2.189 -1.981 -0.020 0.029 0.071
C 0.962 -1.525 -2.598 0.043 0.017 -0.012
C -1.171 -0.037 -0.294 -0.355 -0.044 -0.311
C -1.320 1.205 0.302 0.014 -0.011 0.000
H -0.812 4.948 2.870 0.001 0.008 0.008
H 1.324 1.107 2.421 0.052 -0.190 -0.061
H 1.592 -1.102 1.342 -1.876 1.448 -0.658
H 0.983 -2.674 -0.301 0.015 0.014 0.016
H -0.769 -2.904 -0.228 0.002 0.034 0.004
H 1.031 -0.483 -2.276 -0.002 -0.005 0.001
H 0.788 -1.557 -3.669 -0.003 -0.007 0.002
H 1.908 -2.027 -2.369 -0.020 0.007 -0.001
H -1.859 -0.357 -1.064 -0.048 0.045 -0.016
H -2.129 1.860 0.011 -0.003 0.000 0.000

## Cc1ccc([SiH2]OCS)cc1

Energy above the relaxed shape: 8.428 eV

23
positions, forces
C 2.378 -1.239 -2.894 -6.659 -11.317 2.012
C 1.558 -1.142 -1.625 0.595 11.970 -2.854
C 0.963 -1.779 -0.653 4.478 -10.363 -5.334
C 0.460 -1.411 0.449 -4.708 1.210 8.424
C 0.371 -0.035 0.732 -0.557 -0.741 0.690
Si -0.404 0.517 2.244 -5.293 -2.495 -0.051
O -2.467 0.474 2.034 5.795 -1.262 1.099
C -2.985 1.734 1.822 -5.215 -6.115 2.347
S -2.514 2.365 0.417 0.205 1.847 -5.741
C 0.708 0.917 -0.183 2.654 -7.527 -5.364
C 1.244 0.452 -1.470 0.494 -1.933 3.159
H 2.856 -2.298 -2.721 0.203 2.048 -0.880
H 1.408 -1.739 -3.669 2.853 1.701 1.554
H 2.882 -0.585 -3.404 2.668 4.136 -1.887
H 1.354 -3.031 -0.875 -1.778 2.898 1.153
H -0.081 -2.167 1.291 1.922 1.952 -2.574
H -0.497 -0.631 3.132 0.459 -0.075 0.519
H -0.125 1.743 2.841 0.530 1.611 0.516
H -2.822 2.386 2.558 0.880 2.765 3.101
H -4.061 1.253 2.039 0.896 2.563 -1.151
H -3.150 1.434 -0.409 0.839 0.860 0.679
H 0.533 1.832 -0.014 -0.952 6.840 1.072
H 1.730 1.235 -2.057 -0.308 -0.573 -0.484

## C#CC[C@H](CO)C[C@H]1CO1

Energy above the relaxed shape: 4.791 eV

22
positions, forces
C 0.844 -2.516 -2.569 -0.449 -0.397 2.852
C 0.632 -2.369 -1.318 1.493 -0.675 -9.088
C 0.543 -2.000 -0.005 -4.195 0.563 2.994
C 0.607 -0.431 0.358 2.285 -3.923 -5.374
C 0.498 -0.391 1.753 -2.513 5.702 3.960
O 0.903 1.009 2.173 9.184 -11.084 0.298
C -0.355 0.257 -0.532 -2.460 2.123 11.230
C -0.309 1.673 -0.369 -1.384 4.919 -1.653
C -1.593 2.630 -0.357 -0.565 -2.331 -4.287
O -0.951 2.312 0.716 2.362 -0.894 5.299
H 1.044 -2.874 -3.637 -0.523 0.846 2.370
H -0.668 -2.366 0.277 3.444 0.718 0.010
H 1.320 -2.564 0.473 -0.042 -0.245 1.176
H 1.628 -0.184 -0.055 -0.575 0.096 1.134
H 1.183 -0.953 2.261 1.791 -1.603 1.004
H -0.491 -0.517 2.289 0.665 -0.403 -1.378
H 0.405 1.655 2.183 -8.684 9.000 -0.309
H -1.357 0.012 -0.025 0.747 0.131 -0.606
H -0.500 -0.077 -1.367 -0.468 -3.438 -9.444
H 0.542 2.284 -0.688 0.019 -0.638 0.162
H -1.464 3.557 -0.820 0.181 1.595 -0.306
H -2.546 2.150 -0.520 -0.312 -0.059 -0.043

## CS(=O)(=O)/N=C/C=C\[N+](=O)[O-]

Energy above the relaxed shape: 5.398 eV

17
positions, forces
C 1.998 -2.413 0.793 -1.576 1.771 1.308
S 1.199 -1.018 1.532 -3.009 -4.324 3.421
O 0.588 -1.592 2.794 1.461 2.127 -3.074
O 2.012 0.151 1.595 -0.114 0.059 -0.509
N -0.145 -1.030 0.387 -0.272 5.966 -0.453
C -0.417 0.329 0.075 1.967 -4.619 1.827
C -1.539 0.630 -0.756 1.434 -12.393 3.792
C -1.904 1.570 -1.422 -6.656 5.528 -6.578
N -1.346 2.906 -1.422 13.905 -17.699 10.767
O -0.283 3.045 -0.789 1.093 -0.592 0.096
O -1.923 3.658 -1.800 -15.084 20.135 -10.797
H 2.798 -2.696 1.327 3.063 -0.478 1.906
H 1.431 -3.255 0.655 -2.230 -1.591 0.242
H 2.206 -2.088 -0.121 1.608 1.305 -3.957
H 0.265 1.052 0.496 -0.175 0.443 -0.143
H -2.092 -0.556 -0.981 1.163 3.867 0.748
H -3.000 1.505 -2.021 3.422 0.495 1.405